Geometry of C#C[C@@H](S[C@@H]1CCC[C@@H](CC)N[C@@H]1C)C1CCCCC1, C18H31NS, calculated (isolated molecules, Å, at the energy minimum):

51
C#C[C@@H](S[C@@H]1CCC[C@@H](CC)N[C@@H]1C)C1CCCCC1 C18H31NS
H 3.9004 0.3928 3.0122
H -3.0268 -1.6774 -3.1466
H -0.7426 -3.2781 -1.1305
H -2.3649 -3.2971 -3.0587
H 1.2337 3.3254 2.4582
H -0.9992 1.5399 -0.2473
C 3.2487 2.7926 1.8925
S 1.4660 -0.3559 -0.1348
C 1.8700 0.8075 3.5635
H -4.2417 -1.1054 -0.7397
C 2.9867 1.3804 1.3566
H 0.8463 1.5983 1.1022
C 1.7821 2.2900 -0.6192
C 2.9177 0.3993 2.5318
C 1.8240 3.0620 -1.5458
H 0.8715 0.7512 3.1202
H -2.5630 0.3430 -2.0195
H 0.4906 -2.9144 -3.1702
H 3.0781 2.2277 4.6236
H 2.7291 -0.6139 2.1786
H -1.0266 -1.1280 -2.7079
H -3.2239 1.0198 -0.5573
H 1.3545 2.5182 4.7848
H 2.4731 4.2128 3.3136
C -4.4600 -3.1809 -2.6030
C 2.1298 2.2209 4.0771
H -2.8847 -3.2111 -0.5348
H -4.5030 -4.1284 -2.0647
C -2.5673 0.2325 -0.9316
H -3.0846 -1.1839 0.5747
H -1.1337 0.0330 0.6486
H 4.2374 2.7917 2.3601
N -1.0909 -2.3400 -0.9892
C -2.5501 -2.3580 -1.1323
H 1.8699 3.7445 -2.3578
C -0.3757 -1.4271 -1.8802
C -1.1677 0.4667 -0.3534
C -3.1737 -1.1081 -0.5111
C -3.0508 -2.6025 -2.5665
H 1.8762 0.0983 4.3925
H 1.4416 -1.4249 -3.0605
H 0.2739 0.5990 -1.9523
C 2.2149 3.2244 2.9305
C 0.8268 -2.1250 -2.4971
C -0.0117 -0.1133 -1.1733
H -4.7836 -3.3631 -3.6268
H 1.4548 -2.5720 -1.7259
C 1.7108 1.3436 0.4886
H -5.1832 -2.5071 -2.1448
H 3.2855 3.5057 1.0688
H 3.8154 1.0943 0.7041

Rotational constants (GHz): 0.625, 0.149, 0.143